Effects of one substituent, computed (isolated molecules, 298.15 K, ±0.5 kcal/mol)

**Bond dissociation enthalpy**

substituent     molecule          product                    bond dissociation enthalpy (kcal/mol)
amino           NCCCF             N[CH]CCF + [H]             91.3
carbamoyl       NC(=O)CCCF        NC(=O)[CH]CCF + [H]        95.2
dihydroxyboryl  OB(O)CCCF         OB(O)[CH]CCF + [H]         95.3
methoxy         COCCCF            CO[CH]CCF + [H]            95.5
nitro           O=[N+]([O-])CCCF  O=[N+]([O-])[CH]CCF + [H]  97.1
acetoxy         CC(=O)OCCCF       CC(=O)O[CH]CCF + [H]       98.7
fluoro          FCCCF             F[CH]CCF + [H]             100.5
fluoromethyl    FCCCCF            FC[CH]CCF + [H]            100.7

substituent      molecule                       product                                bond dissociation enthalpy (kcal/mol)
nitroamino       CS(=O)(=O)CC(O)CN[N+](=O)[O-]  CS(=O)(=O)C[C](O)CN[N+](=O)[O-] + [H]  89.4
carbamoyl        CS(=O)(=O)CC(O)CC(N)=O         CS(=O)(=O)C[C](O)CC(N)=O + [H]         90.0
acetyl           CC(=O)CC(O)CS(C)(=O)=O         CC(=O)C[C](O)CS(C)(=O)=O + [H]         90.0
nitro            CS(=O)(=O)CC(O)C[N+](=O)[O-]   CS(=O)(=O)C[C](O)C[N+](=O)[O-] + [H]   90.5
amino            CS(=O)(=O)CC(O)CN              CS(=O)(=O)C[C](O)CN + [H]              90.7
methoxycarbonyl  COC(=O)CC(O)CS(C)(=O)=O        COC(=O)C[C](O)CS(C)(=O)=O + [H]        91.0
isopropyl        CC(C)CC(O)CS(C)(=O)=O          CC(C)C[C](O)CS(C)(=O)=O + [H]          91.2
vinyl            C=CCC(O)CS(C)(=O)=O            C=CC[C](O)CS(C)(=O)=O + [H]            91.7

**Deprotonation enthalpy**

substituent      molecule                 product                      deprotonation enthalpy (kcal/mol)
cyano            CC(C)(C)CC(N)CC#N        CC(C)(C)CC([NH-])CC#N        377.1
trifluoromethyl  CC(C)(C)CC(N)CC(F)(F)F   CC(C)(C)CC([NH-])CC(F)(F)F   382.2
formyl           CC(C)(C)CC(N)CC=O        CC(C)(C)CC([NH-])CC=O        382.2
acetyl           CC(=O)CC(N)CC(C)(C)C     CC(=O)CC([NH-])CC(C)(C)C     383.0
benzyl           CC(C)(C)CC(N)CCc1ccccc1  CC(C)(C)CC([NH-])CCc1ccccc1  385.2
tert-butyl       CC(C)(C)CC(N)CC(C)(C)C   CC(C)(C)CC([NH-])CC(C)(C)C   387.7
cyclopropyl      CC(C)(C)CC(N)CC1CC1      CC(C)(C)CC([NH-])CC1CC1      388.4
dimethylamino    CN(C)CC(N)CC(C)(C)C      CN(C)CC([NH-])CC(C)(C)C      389.5